Proton affinities of CNC(=O)c1cccc(S)c1, calculated (isolated molecules, 298.15 K, from a machine-learned potential, ±2 kJ/mol):

ion formed: atom | proton affinity (kJ/mol)
CNC(=[OH+])c1cccc(S)c1: O | 906.8
CNC(=O)c1cccc([SH2+])c1: S | 791.0